Bracelet cut from copper, Cu44, computed

Root-mean-square spreads of the atoms along three axes (Å): as cut 5.1 × 4.2 × 1.1, relaxed 2.6 × 2.3 × 1.6

Energy released: 28.0 eV, error not measured

As cut (Å):
Cu (-7.19, -0.00, -0.01); Cu (-5.40, -5.40, 0.02); Cu (-5.38, -3.58, 1.82); Cu (-5.38, -1.82, -0.02); Cu (-5.38, -0.02, 1.81); Cu (-5.39, 1.83, -0.00); Cu (-5.38, 3.61, 1.80); Cu (-3.59, -7.19, 0.02); Cu (-3.61, -5.39, 1.81); Cu (-3.63, -3.62, -0.01); Cu (-3.61, 3.56, 0.01); Cu (-3.57, 5.36, 1.76); Cu (-1.81, -7.21, 1.77); Cu (-1.79, -5.40, 0.03); Cu (-1.79, 5.37, -0.01); Cu (-0.02, -7.19, -0.03); Cu (0.04, 5.40, 1.78); Cu (0.01, 7.21, -0.01); Cu (1.83, -7.18, 1.79); Cu (1.80, -5.36, 0.02); Cu (1.80, 5.36, 0.01); Cu (3.58, -7.20, 0.00); Cu (3.61, -5.40, 1.84); Cu (3.60, 3.61, -0.01); Cu (3.62, 5.39, 1.79); Cu (5.39, -5.35, -0.02); Cu (5.39, -3.64, 1.78); Cu (5.40, -1.79, 0.01); Cu (5.38, -0.05, -1.82); Cu (5.38, -0.00, 1.81); Cu (5.39, 1.80, 0.00); Cu (5.38, 3.56, 1.78); Cu (5.40, 5.42, 0.01); Cu (7.20, -3.58, 0.01); Cu (7.17, -1.81, -1.80); Cu (7.15, -1.81, 1.79); Cu (7.20, 0.00, 0.02); Cu (7.19, 0.00, 3.55); Cu (7.20, 1.81, 1.81); Cu (7.18, 3.59, 0.02); Cu (8.99, -1.77, -0.03); Cu (8.95, -0.02, -1.79); Cu (8.95, -0.00, 1.81); Cu (9.00, 1.81, 0.01)

Relaxed (Å):
Cu (-3.01, 0.66, 0.70); Cu (-1.58, -3.26, 2.00); Cu (-0.50, -1.32, 3.66); Cu (-2.69, -1.11, 2.46); Cu (-0.95, 0.44, 1.89); Cu (-1.02, 0.76, -0.84); Cu (1.32, 0.16, 2.57); Cu (-0.90, -3.44, -0.43); Cu (0.48, -2.21, 1.76); Cu (-1.61, -1.32, 0.30); Cu (0.82, -0.55, 0.14); Cu (0.21, 2.43, 2.81); Cu (0.47, -3.76, 3.50); Cu (0.01, -1.54, -1.80); Cu (-1.39, 2.62, 0.78); Cu (0.76, -4.74, -1.64); Cu (1.38, 3.95, 0.91); Cu (0.12, 3.02, -1.24); Cu (0.45, -4.68, 1.12); Cu (1.50, -2.96, -0.32); Cu (2.60, 2.78, -1.15); Cu (2.66, -5.04, -0.10); Cu (2.56, -3.74, 1.98); Cu (0.80, 1.75, 0.62); Cu (2.65, 2.18, 2.47); Cu (3.02, -3.54, -2.10); Cu (2.18, -1.92, 3.58); Cu (2.71, -1.17, -1.31); Cu (3.85, 0.72, -2.12); Cu (2.78, -1.39, 1.22); Cu (1.30, 0.83, -1.78); Cu (3.01, 0.92, 0.35); Cu (3.79, 3.45, 0.82); Cu (4.16, -3.06, 0.04); Cu (4.92, -1.89, -1.94); Cu (4.62, -2.37, 2.36); Cu (4.86, -0.51, 0.17); Cu (3.78, -0.05, 2.96); Cu (5.06, 1.60, 1.80); Cu (5.14, 2.01, -0.60); Cu (6.55, -2.02, 0.27); Cu (6.24, 0.09, -1.74); Cu (6.13, -0.54, 2.37); Cu (6.98, 0.63, 0.46)

Bracelet cut from potassium bromide, K23Br23

Root-mean-square spreads of the atoms along three axes (Å): as cut 8.3 × 6.7 × 1.2, relaxed 4.9 × 3.4 × 2.1

Energy released: 20.5 eV, ±2%

Chair cut from different solids and heated, 1.5 ps at each temperature

cut from: zinc sulfide, zinc oxide, silver chloride, calcium oxide, table salt, gold, lithium fluoride, copper, potassium bromide, silver, germanium, silicon, copper chloride, silicon carbide, diamond, magnesium oxide, gallium nitride, cubic boron nitride
atoms: Zn10S10, Zn12O12, Ag20Cl20, Ca21O21, Na16Cl16, Au44, Li22F22, Cu48, K21Br21, Ag40, Ge19H30, H16Si11, Cu11Cl11, C6H18Si6, C12H18, Mg21O21, Ga14N14, B6H18N6
300 K: loses its shape without heat, bends but holds, loses its shape without heat, loses its shape without heat, bends but holds, loses its shape without heat, loses its shape without heat, loses its shape without heat, loses its shape without heat, loses its shape without heat, bends but holds, holds its shape, loses its shape without heat, bends but holds, holds its shape, loses its shape without heat, loses its shape without heat, bends but holds
700 K: loses its shape without heat, bends but holds, loses its shape without heat, loses its shape without heat, bends but holds, loses its shape without heat, loses its shape without heat, loses its shape without heat, loses its shape without heat, loses its shape without heat, holds its shape, holds its shape, loses its shape without heat, bends but holds, holds its shape, loses its shape without heat, loses its shape without heat, bends but holds
1100 K: loses its shape without heat, bends but holds, loses its shape without heat, loses its shape without heat, rearranges, loses its shape without heat, loses its shape without heat, loses its shape without heat, loses its shape without heat, loses its shape without heat, holds its shape, bends but holds, loses its shape without heat, bends but holds, holds its shape, loses its shape without heat, loses its shape without heat, bends but holds
1600 K: loses its shape without heat, rearranges, loses its shape without heat, loses its shape without heat, loses its order, loses its shape without heat, loses its shape without heat, loses its shape without heat, loses its shape without heat, loses its shape without heat, bends but holds, bends but holds, loses its shape without heat, bends but holds, holds its shape, loses its shape without heat, loses its shape without heat, bends but holds
2200 K: loses its shape without heat, rearranges, loses its shape without heat, loses its shape without heat, loses its order, loses its shape without heat, loses its shape without heat, loses its shape without heat, loses its shape without heat, loses its shape without heat, bends but holds, bends but holds, loses its shape without heat, bends but holds, bends but holds, loses its shape without heat, loses its shape without heat, breaks up

Heart cut from gold, Au36

Root-mean-square spreads of the atoms along three axes (Å): as cut 3.4 × 3.0 × 1.4, relaxed 3.2 × 2.3 × 1.7

Energy released: 8.3 eV, error not measured

Ring cut from silicon carbide, C20H66Si20, heated, 1.5 ps at each temperature

| temperature (K) | bonds left from before heating | pieces | outcome |
| --- | --- | --- | --- |
| 300 | 100% | 1 | holds its shape |
| 700 | 100% | 1 | bends but holds |
| 1100 | 100% | 1 | bends but holds |
| 1600 | 100% | 1 | bends but holds |
| 2200 | 100% | 1 | holds its shape |

Starfish cut from gold, Au50

Root-mean-square spreads of the atoms along three axes (Å): as cut 4.5 × 4.2 × 1.4, relaxed 3.1 × 2.9 × 2.1

Energy released: 27.0 eV, error not measured

As cut (Å):
Au (-10.10, 0.04, -2.00); Au (-8.08, -2.02, -2.05); Au (-8.08, 0.01, -0.00); Au (-6.07, -2.04, -0.04); Au (-6.07, 0.03, -2.02); Au (-4.03, -2.03, -2.02); Au (-4.04, 0.03, -0.02); Au (-2.00, -10.14, -0.00); Au (-2.04, -8.09, -2.04); Au (-2.02, -6.07, 0.01); Au (-2.02, -4.06, -1.99); Au (-1.99, -2.03, 0.01); Au (-2.00, -0.01, -2.01); Au (-1.99, 0.00, 2.02); Au (-1.96, 2.01, -0.00); Au (-2.01, 4.02, -2.02); Au (-2.04, 6.09, -0.00); Au (-1.99, 8.09, -2.04); Au (-2.00, 10.11, -0.02); Au (-0.02, -8.09, -0.01); Au (-0.01, -6.06, -2.01); Au (0.01, -4.07, 0.01); Au (0.02, -2.01, -2.00); Au (0.01, -2.05, 2.01); Au (-0.00, 0.04, -4.05); Au (0.02, -0.01, -0.01); Au (0.02, 2.06, -2.03); Au (0.03, 2.02, 2.01); Au (-0.00, 4.06, 0.01); Au (-0.02, 6.09, -2.00); Au (2.04, -4.04, -2.03); Au (2.04, -2.04, -4.06); Au (2.05, -2.00, 0.02); Au (2.04, -0.02, -2.04); Au (2.01, 0.05, 2.02); Au (2.03, 2.04, -0.01); Au (4.01, -4.04, -0.03); Au (4.01, -2.00, -2.04); Au (4.08, 0.02, 0.02); Au (4.03, 2.03, -2.04); Au (4.05, 4.03, 0.02); Au (6.05, -6.06, 0.02); Au (6.07, -4.04, -1.99); Au (6.09, 2.01, 0.01); Au (6.07, 4.06, -2.02); Au (8.06, -6.06, -2.01); Au (8.11, -4.03, 0.02); Au (8.10, 4.02, -0.01); Au (8.11, 6.05, -2.07); Au (10.10, -6.07, 0.01)

Relaxed (Å):
Au (-6.27, -0.44, -2.80); Au (-4.68, -2.54, -2.39); Au (-5.72, -1.12, -0.24); Au (-3.60, -2.82, 0.11); Au (-3.90, 0.27, -1.72); Au (-2.52, -1.47, -3.51); Au (-3.59, -0.24, 1.10); Au (0.94, -7.54, -1.24); Au (0.03, -5.15, -2.03); Au (-1.42, -4.32, 0.44); Au (-2.41, -3.92, -2.20); Au (-1.94, -2.20, 2.17); Au (-1.88, 1.17, -3.20); Au (-1.34, 0.58, 2.27); Au (-2.61, 2.12, 0.06); Au (-0.41, 2.75, -1.59); Au (-1.68, 4.62, -0.01); Au (1.12, 4.76, -0.43); Au (-0.38, 6.88, -0.23); Au (0.86, -5.71, 0.72); Au (-0.32, -3.04, -4.00); Au (0.53, -3.65, 2.37); Au (-0.20, -2.57, -1.30); Au (0.19, -1.27, 3.69); Au (-0.54, -0.42, -5.01); Au (-1.39, -0.17, -0.72); Au (0.59, 1.98, -4.04); Au (1.42, 0.98, 2.61); Au (-0.12, 2.76, 1.23); Au (2.34, 2.86, -1.98); Au (2.39, -1.73, -0.91); Au (1.92, -1.48, -4.75); Au (0.41, -1.27, 0.97); Au (0.69, -0.31, -2.57); Au (2.68, -1.57, 2.53); Au (1.47, 0.86, -0.28); Au (2.87, -3.85, 0.95); Au (4.14, -1.64, -3.27); Au (4.24, 0.36, -1.23); Au (3.07, 0.83, -3.75); Au (2.61, 2.99, 0.95); Au (2.74, -5.59, -1.27); Au (2.20, -3.64, -3.08); Au (3.93, 0.69, 1.53); Au (4.89, 2.53, -2.78); Au (4.46, -3.62, -1.36); Au (4.68, -1.78, 0.73); Au (5.12, 2.62, 0.04); Au (6.78, 3.83, -1.55); Au (6.20, -1.55, -1.51)